Computed conformers (gas phase, atoms numbered as in the SMILES, hydrogens last, machine-learned potential, ±0.1 kcal/mol)

CC(=O)C(=O)CCC(=O)CCl:

conformer: shape | ΔE (kcal/mol)
- 1: C1-C2-C4-O5 6°; C2-C4-C6-C7 176°; C4-C6-C7-C8 -65°; C6-C7-C8-O9 -20°; C7-C8-C10-Cl11 40° | 0.00
- 2: C1-C2-C4-O5 -8°; C2-C4-C6-C7 -173°; C4-C6-C7-C8 64°; C6-C7-C8-O9 18°; C7-C8-C10-Cl11 -40° | 0.02
- 3: C1-C2-C4-O5 6°; C2-C4-C6-C7 179°; C4-C6-C7-C8 -64°; C6-C7-C8-O9 -31°; C7-C8-C10-Cl11 171° | 1.17

N#C[C@@](O)(Cc1cccs1)Oc1ccccc1:

- 1: C2-C3-O4-H18 163°; C2-C3-C5-C6 -172°; C3-C5-C6-C7 100°; C2-C3-O11-C12 59°; C3-O11-C12-C13 7° | 0.00
- 2: C2-C3-O4-H18 166°; C2-C3-C5-C6 -174°; C3-C5-C6-C7 -80°; C2-C3-O11-C12 55°; C3-O11-C12-C13 14° | 0.67
- 3: C2-C3-O4-H18 165°; C2-C3-C5-C6 -173°; C3-C5-C6-C7 -80°; C2-C3-O11-C12 58°; C3-O11-C12-C13 -96° | 1.05
- 4: C2-C3-O4-H18 -51°; C2-C3-C5-C6 -56°; C3-C5-C6-C7 96°; C2-C3-O11-C12 65°; C3-O11-C12-C13 89° | 1.13
- 5: C2-C3-O4-H18 -56°; C2-C3-C5-C6 57°; C3-C5-C6-C7 74°; C2-C3-O11-C12 61°; C3-O11-C12-C13 -92° | 1.23

COC[C@@H](F)C(=O)NCCc1ccccc1:

- 1: C1-O2-C3-C4 89°; O2-C3-C4-F5 -64°; C3-C4-C6-O7 60°; C4-C6-N8-C9 176°; C6-N8-C9-C10 -83° | 0.00
- 2: C1-O2-C3-C4 -178°; O2-C3-C4-F5 70°; C3-C4-C6-O7 63°; C4-C6-N8-C9 175°; C6-N8-C9-C10 -69° | 0.73
- 3: C1-O2-C3-C4 -176°; O2-C3-C4-F5 -66°; C3-C4-C6-O7 63°; C4-C6-N8-C9 -179°; C6-N8-C9-C10 80° | 0.74
- 4: C1-O2-C3-C4 -180°; O2-C3-C4-F5 71°; C3-C4-C6-O7 58°; C4-C6-N8-C9 -175°; C6-N8-C9-C10 77° | 0.89
- 5: C1-O2-C3-C4 -179°; O2-C3-C4-F5 69°; C3-C4-C6-O7 59°; C4-C6-N8-C9 -179°; C6-N8-C9-C10 80° | 1.40

COc1ccc(CC(O)(O)OC(F)(F)F)cc1:

- 1: C1-O2-C3-C4 -1°; C5-C6-C7-C8 85°; C6-C7-C8-O9 172°; C7-C8-O9-H25 -170°; C7-C8-O10-H26 -49° | 0.00
- 2: C1-O2-C3-C4 179°; C5-C6-C7-C8 85°; C6-C7-C8-O9 51°; C7-C8-O9-H25 -49°; C7-C8-O10-H26 -170° | 0.00
- 3: C1-O2-C3-C4 -180°; C5-C6-C7-C8 -83°; C6-C7-C8-O9 -54°; C7-C8-O9-H25 51°; C7-C8-O10-H26 -172° | 1.40
- 4: C1-O2-C3-C4 0°; C5-C6-C7-C8 -83°; C6-C7-C8-O9 -54°; C7-C8-O9-H25 52°; C7-C8-O10-H26 -172° | 1.48
- 5: C1-O2-C3-C4 179°; C5-C6-C7-C8 81°; C6-C7-C8-O9 -73°; C7-C8-O9-H25 173°; C7-C8-O10-H26 -40° | 1.96

C1C[C@@H]2[C@@H]3CC[C@@H]3O[C@@H]2N1:

- 1: differs in other angles | 0.00
- 2: differs in other angles | 0.48

C1C[C@@H]2[C@H]3CC[C@@H]3O[C@@H]2N1:

- 1: differs in other angles | 0.00
- 2: differs in other angles | 3.05